# Isomers of C11H10N2O3, computed (isolated molecules, 298.15 K, ±3 kJ/mol)

isomer,relative enthalpy (kJ/mol)
COc1ccc(-c2ccc([N+](=O)[O-])cc2)[nH]1,459
COc1ccc(-c2ccc([N+](=O)[O-])[nH]2)cc1,452
CC(=O)Oc1cccc(C(=O)NCC#N)c1,130
COC(=O)c1cccc(C(=O)NCC#N)c1,129
CC(=O)Nc1cccc(C(=O)OCC#N)c1,124
COC(=O)CNC(=O)c1cccc(C#N)c1,118
CC(=O)Oc1cccc(NC(=O)CC#N)c1,116
COC(=O)c1cccc(NC(=O)CC#N)c1,114
COC(=O)CC(=O)Nc1cccc(C#N)c1,109
CC(=O)OCC(=O)Nc1cccc(C#N)c1,107
CC(=O)NCOC(=O)c1cccc(C#N)c1,92
CC(=O)Nc1cc2cccc(C(=O)O)c2[nH]1,0